Calculated conformers (isolated molecules, atoms numbered as in the SMILES, hydrogens last, from a machine-learned potential, ±0.4 kJ/mol):

OC[C@@H](COc1ccccc1)OC(F)(F)F:

{"conformer": "1", "shape": "H17-O1-C2-C3 62°; O1-C2-C3-C4 177°; C2-C3-C4-O5 -65°; C3-C4-O5-C6 -178°; C4-O5-C6-C7 179°", "delta_e_kj_per_mol": 0.0}
{"conformer": "2", "shape": "H17-O1-C2-C3 -64°; O1-C2-C3-C4 -56°; C2-C3-C4-O5 -171°; C3-C4-O5-C6 -176°; C4-O5-C6-C7 -4°", "delta_e_kj_per_mol": 1.1}
{"conformer": "3", "shape": "H17-O1-C2-C3 -62°; O1-C2-C3-C4 -62°; C2-C3-C4-O5 -73°; C3-C4-O5-C6 109°; C4-O5-C6-C7 -19°", "delta_e_kj_per_mol": 2.7}
{"conformer": "4", "shape": "H17-O1-C2-C3 -74°; O1-C2-C3-C4 -60°; C2-C3-C4-O5 -69°; C3-C4-O5-C6 179°; C4-O5-C6-C7 179°", "delta_e_kj_per_mol": 2.7}
{"conformer": "5", "shape": "H17-O1-C2-C3 171°; O1-C2-C3-C4 62°; C2-C3-C4-O5 -173°; C3-C4-O5-C6 -178°; C4-O5-C6-C7 177°", "delta_e_kj_per_mol": 6.2}

FC(F)(F)Oc1[nH]ccc1Cc1cnc2c3c(cnc2n1)NCC3:

{"conformer": "1", "shape": "F1-C2-O5-C6 59°; C2-O5-C6-N7 -88°; C9-C10-C11-C12 52°; C10-C11-C12-C13 83°", "delta_e_kj_per_mol": 0.0}
{"conformer": "2", "shape": "F1-C2-O5-C6 180°; C2-O5-C6-N7 89°; C9-C10-C11-C12 65°; C10-C11-C12-C13 71°", "delta_e_kj_per_mol": 0.7}
{"conformer": "3", "shape": "F1-C2-O5-C6 61°; C2-O5-C6-N7 92°; C9-C10-C11-C12 52°; C10-C11-C12-C13 74°", "delta_e_kj_per_mol": 0.9}
{"conformer": "4", "shape": "F1-C2-O5-C6 179°; C2-O5-C6-N7 -88°; C9-C10-C11-C12 -75°; C10-C11-C12-C13 -70°", "delta_e_kj_per_mol": 1.1}
{"conformer": "5", "shape": "F1-C2-O5-C6 -57°; C2-O5-C6-N7 -92°; C9-C10-C11-C12 -134°; C10-C11-C12-C13 54°", "delta_e_kj_per_mol": 3.6}

CC(=O)C[C@@H](CB(O)O)OC(C)=O:

{"conformer": "1", "shape": "C1-C2-C4-C5 167°; C2-C4-C5-C6 173°; C4-C5-C6-B7 -118°; C5-C6-B7-O8 132°; C6-B7-O8-H22 178°; hydrogen bond O9-H···O13 1.89 Å", "delta_e_kj_per_mol": 0.0}
{"conformer": "2", "shape": "C1-C2-C4-C5 -83°; C2-C4-C5-C6 -177°; C4-C5-C6-B7 179°; C5-C6-B7-O8 -150°; C6-B7-O8-H22 -178°", "delta_e_kj_per_mol": 20.9}
{"conformer": "3", "shape": "C1-C2-C4-C5 123°; C2-C4-C5-C6 -178°; C4-C5-C6-B7 -69°; C5-C6-B7-O8 170°; C6-B7-O8-H22 178°", "delta_e_kj_per_mol": 23.2}
{"conformer": "4", "shape": "C1-C2-C4-C5 102°; C2-C4-C5-C6 -67°; C4-C5-C6-B7 -176°; C5-C6-B7-O8 32°; C6-B7-O8-H22 179°", "delta_e_kj_per_mol": 28.7}